# Computed conformers (isolated molecules, atoms numbered as in the SMILES, hydrogens last, from a machine-learned potential, ±0.004 eV)

## O=C[C@@H]1CCCc2c([C@H](B(O)O)[N+](=O)[O-])c[nH]c2NC1

conformer: shape, ΔE (eV)
1: O1-C2-C3-C4 112°; C7-C8-C9-B10 54°; C8-C9-B10-O11 -159°; C9-B10-O11-H30 0°; C9-B10-O12-H31 -8°; hydrogen bond O11-H···O14 1.98 Å, 0.000
2: O1-C2-C3-C4 134°; C7-C8-C9-B10 53°; C8-C9-B10-O11 23°; C9-B10-O11-H30 -8°; C9-B10-O12-H31 0°; hydrogen bond O12-H···O14 1.98 Å, 0.085
3: O1-C2-C3-C4 123°; C7-C8-C9-B10 -154°; C8-C9-B10-O11 -87°; C9-B10-O11-H30 -5°; C9-B10-O12-H31 -177°; hydrogen bond O11-H···O14 1.95 Å, 0.096
4: O1-C2-C3-C4 -114°; C7-C8-C9-B10 -164°; C8-C9-B10-O11 -145°; C9-B10-O11-H30 -177°; C9-B10-O12-H31 -6°, 0.281

## FC[C@@H](Cl)CCc1ccc(F)cc1

1: F1-C2-C3-Cl4 176°; C2-C3-C5-C6 178°; C3-C5-C6-C7 -59°; C5-C6-C7-C8 107°, 0.000
2: F1-C2-C3-Cl4 176°; C2-C3-C5-C6 175°; C3-C5-C6-C7 -178°; C5-C6-C7-C8 88°, 0.036
3: F1-C2-C3-Cl4 64°; C2-C3-C5-C6 176°; C3-C5-C6-C7 -60°; C5-C6-C7-C8 -77°, 0.042
4: F1-C2-C3-Cl4 171°; C2-C3-C5-C6 72°; C3-C5-C6-C7 61°; C5-C6-C7-C8 -107°, 0.068
5: F1-C2-C3-Cl4 -68°; C2-C3-C5-C6 174°; C3-C5-C6-C7 -175°; C5-C6-C7-C8 96°, 0.091

## CCc1cc(Cc2ccccc2)cc(C=O)n1

1: C1-C2-C3-C4 105°; C4-C5-C6-C7 -50°; C5-C6-C7-C8 116°; C13-C14-C15-O16 -1°, 0.000
2: C1-C2-C3-C4 107°; C4-C5-C6-C7 45°; C5-C6-C7-C8 -110°; C13-C14-C15-O16 0°, 0.002
3: C1-C2-C3-C4 93°; C4-C5-C6-C7 -11°; C5-C6-C7-C8 -84°; C13-C14-C15-O16 0°, 0.002
4: C1-C2-C3-C4 -105°; C4-C5-C6-C7 65°; C5-C6-C7-C8 66°; C13-C14-C15-O16 1°, 0.003
5: C1-C2-C3-C4 107°; C4-C5-C6-C7 -136°; C5-C6-C7-C8 73°; C13-C14-C15-O16 1°, 0.015

## C=Cc1c(CO)ccc2c(S)c(/N=C\c3ccsc3)cc(CO)c12

1: C1-C2-C3-C4 -72°; C3-C4-C5-O6 94°; C4-C5-O6-H30 -69°; C9-C10-S11-H33 171°; C10-C12-N13-C14 -117°, 0.000
2: C1-C2-C3-C4 65°; C3-C4-C5-O6 58°; C4-C5-O6-H30 -71°; C9-C10-S11-H33 170°; C10-C12-N13-C14 -113°, 0.039
3: C1-C2-C3-C4 70°; C3-C4-C5-O6 171°; C4-C5-O6-H30 80°; C9-C10-S11-H33 171°; C10-C12-N13-C14 -117°, 0.068
4: C1-C2-C3-C4 107°; C3-C4-C5-O6 -80°; C4-C5-O6-H30 60°; C9-C10-S11-H33 -170°; C10-C12-N13-C14 117°, 0.071
5: C1-C2-C3-C4 -76°; C3-C4-C5-O6 -168°; C4-C5-O6-H30 -178°; C9-C10-S11-H33 170°; C10-C12-N13-C14 -115°, 0.090

## C[C@@H]1C[C@@H](Cc2ccccc2)C(=O)O1

1: C3-C4-C5-C6 52°; C4-C5-C6-C7 80°, 0.000
2: C3-C4-C5-C6 51°; C4-C5-C6-C7 82°, 0.030
3: C3-C4-C5-C6 -64°; C4-C5-C6-C7 101°, 0.043
4: C3-C4-C5-C6 -68°; C4-C5-C6-C7 108°, 0.052
5: C3-C4-C5-C6 -157°; C4-C5-C6-C7 -90°, 0.124

## C[C@@H]1C[C@H](Cc2ccccc2)C(=O)O1

1: C3-C4-C5-C6 -49°; C4-C5-C6-C7 -82°, 0.000
2: C3-C4-C5-C6 65°; C4-C5-C6-C7 77°, 0.018
3: C3-C4-C5-C6 -53°; C4-C5-C6-C7 98°, 0.028
4: C3-C4-C5-C6 151°; C4-C5-C6-C7 -99°, 0.097
5: C3-C4-C5-C6 65°; C4-C5-C6-C7 -107°, 0.098